## Computed reaction enthalpies from bond strengths (gas phase, 298.15 K, bond dissociation enthalpies in kcal/mol, ±0.6 kcal/mol)

CN(CS(C)(=O)=O)C(=O)CCO + water (O) → CN(CS(C)(=O)=O)C(=O)CC(O)O + hydrogen ([H][H]); broken C-H in CN(CS(C)(=O)=O)C(=O)CCO 94.9, O-H in water (O) 118.6; formed C-O in CN(CS(C)(=O)=O)C(=O)CC(O)O 98.3, H-H in hydrogen ([H][H]) 104.1; ΔH 213.5 - 202.4 = 11.1 kcal/mol